**Calculated bond lengths and angles of O[C@H](Br)Cc1ccco1 (isolated molecules, atoms numbered as in the SMILES, hydrogens last)**

bond	length (Å)
O1-C2	1.372
C2-Br3	1.990
C2-C4	1.524
C4-C5	1.483
C5:C6	1.354
C6:C7	1.434
C7:C8	1.351
C8:O9	1.365
O9:C5	1.371

angle	value (degrees)
O1-C2-Br3	111.3
O1-C2-C4	114.1
Br3-C2-C4	108.7
C2-C4-C5	114.1
C4-C5-C6	133.7
C4-C5-O9	116.4
C6-C5-O9	109.9
C5-C6-C7	106.6
C6-C7-C8	106.2
C7-C8-O9	110.4
C8-O9-C5	106.9